**Calculated conformers (isolated molecules, atoms numbered as in the SMILES, hydrogens last, from a machine-learned potential, ±0.1 kcal/mol)**

COP(=O)(OC)O[C@@H]1CCC[C@@H]1Br

conformer,shape,relative energy (kcal/mol)
1,C1-O2-P3-O4 -48°; O2-P3-O5-C6 -174°; O2-P3-O7-C8 93°; P3-O7-C8-C9 -162°,0.00
2,C1-O2-P3-O4 -178°; O2-P3-O5-C6 -178°; O2-P3-O7-C8 93°; P3-O7-C8-C9 -161°,0.39
3,C1-O2-P3-O4 178°; O2-P3-O5-C6 178°; O2-P3-O7-C8 -88°; P3-O7-C8-C9 -89°,1.13
4,C1-O2-P3-O4 45°; O2-P3-O5-C6 -79°; O2-P3-O7-C8 164°; P3-O7-C8-C9 -157°,1.29
5,C1-O2-P3-O4 177°; O2-P3-O5-C6 -85°; O2-P3-O7-C8 178°; P3-O7-C8-C9 -152°,1.55

C#Cc1cc2nccnc2cc1CNC1Cc2nn[nH]c2C1

conformer,shape,relative energy (kcal/mol)
1,C11-C12-C13-N14 110°; C12-C13-N14-C15 -58°; C13-N14-C15-C16 -67°,0.00
2,C11-C12-C13-N14 102°; C12-C13-N14-C15 176°; C13-N14-C15-C16 -62°,0.87
3,C11-C12-C13-N14 -15°; C12-C13-N14-C15 -79°; C13-N14-C15-C16 -63°,1.00
4,C11-C12-C13-N14 103°; C12-C13-N14-C15 170°; C13-N14-C15-C16 -168°,1.21
5,C11-C12-C13-N14 106°; C12-C13-N14-C15 -73°; C13-N14-C15-C16 -61°,1.71

O=C(O/C=C/Br)c1nnns1

conformer,shape,relative energy (kcal/mol)
1,O1-C2-O3-C4 0°; C2-O3-C4-C5 180°; O1-C2-C7-N8 180°,0.00
2,O1-C2-O3-C4 0°; C2-O3-C4-C5 180°; O1-C2-C7-N8 0°,0.92
3,O1-C2-O3-C4 0°; C2-O3-C4-C5 -1°; O1-C2-C7-N8 180°,2.05
4,O1-C2-O3-C4 0°; C2-O3-C4-C5 -1°; O1-C2-C7-N8 0°,2.82
5,O1-C2-O3-C4 167°; C2-O3-C4-C5 154°; O1-C2-C7-N8 165°,6.69

CO/C(COC(F)(F)F)=N/CN

conformer,shape,relative energy (kcal/mol)
1,C1-O2-C3-C4 179°; O2-C3-C4-O5 119°; C3-C4-O5-C6 176°; C4-O5-C6-F7 180°; C3-N10-C11-N12 101°,0.00
2,C1-O2-C3-C4 179°; O2-C3-C4-O5 121°; C3-C4-O5-C6 176°; C4-O5-C6-F7 60°; C3-N10-C11-N12 -146°,0.39
3,C1-O2-C3-C4 -178°; O2-C3-C4-O5 -129°; C3-C4-O5-C6 81°; C4-O5-C6-F7 -59°; C3-N10-C11-N12 151°,0.56
4,C1-O2-C3-C4 179°; O2-C3-C4-O5 -47°; C3-C4-O5-C6 -83°; C4-O5-C6-F7 57°; C3-N10-C11-N12 68°,1.44
5,C1-O2-C3-C4 -178°; O2-C3-C4-O5 96°; C3-C4-O5-C6 175°; C4-O5-C6-F7 -62°; C3-N10-C11-N12 -79°,1.52